Heats of reaction, calculated (isolated molecules, 298.15 K, machine-learned potential, ±2 kJ/mol)

| reaction | type | ΔH (kJ/mol) | ΔG (kJ/mol) |
| --- | --- | --- | --- |
| O=CC=CC=CCl + [H][H] → OCC=CC=CCl | hydrogenation of the C=O bond | -58.5 | -23.3 |
| O=CC=CC=CCl + CO → COC(O)C=CC=CCl | addition of methanol to the carbonyl group | -32.8 | 20.0 |
| CC(Br)CCS + ClCl → CC(Br)C(Cl)CS + Cl | chlorination of a saturated carbon | -122.6 | -119.1 |
| CC(Br)CCS + C → CC(C)Br + CCS | exchange of groups with methane | 14.9 | 4.8 |